Enthalpies of isomers (calculated, isolated molecules, 298.15 K):

C10H18BClO4 (±1.1 kJ/mol)

| isomer | enthalpy above the lowest of these (kJ/mol) |
| --- | --- |
| CC(=O)[C@@H]1[C@@H](CCO)C[C@@H](B(O)O)[C@H]1CCl | 10.7 |
| CC(=O)[C@@H]1[C@H](CCO)C[C@@H](B(O)O)[C@@H]1CCl | 11.8 |
| CC(=O)[C@@H]1[C@@H](CCO)C[C@H](B(O)O)[C@@H]1CCl | 16.9 |
| CC(=O)[C@@H]1[C@@H](CCO)C[C@H](B(O)O)[C@H]1CCl | 0.0 |

C6H12N2 (±1.5 kJ/mol)

| isomer | enthalpy above the lowest of these (kJ/mol) |
| --- | --- |
| C1C[C@H]2CCN[C@H]2N1 | 0.0 |
| C1C[C@@H]2NCC[C@@H]2N1 | 11.0 |
| C1NC[C@@H]2CC[C@@H]2N1 | 79.7 |
| C1C[C@@H]2NCN[C@@H]2C1 | 0.5 |
| C1C[C@@H]2N[C@@H]2CCN1 | 93.8 |

C16H22 (±1.1 kJ/mol)

| isomer | enthalpy above the lowest of these (kJ/mol) |
| --- | --- |
| c1ccc2c(c1)CCC[C@@H]1CCCCC[C@@H]21 | 0.0 |
| c1ccc2c(c1)CCC[C@@H]1CCCCC[C@H]21 | 6.3 |

C12H21N (±1 kJ/mol)

| isomer | enthalpy above the lowest of these (kJ/mol) |
| --- | --- |
| C=C[C@@H]1CC[C@@H]2NCCCC[C@@H]2C1 | 4.3 |
| C=C[C@@H]1CC[C@@H]2NCCCC[C@H]2C1 | 12.1 |
| C=C[C@@H]1CC[C@H]2NCCCC[C@@H]2C1 | 0.0 |
| C=C[C@@H]1CC[C@H]2NCCCC[C@H]2C1 | 8.5 |

C12H10S2 (±1 kJ/mol)

| isomer | enthalpy above the lowest of these (kJ/mol) |
| --- | --- |
| C=C(/C=C/c1cccs1)c1cccs1 | 0.0 |
| C=C(/C=C\c1cccs1)c1cccs1 | 14.3 |

C15H24N6O2 (±4 kJ/mol)

| isomer | enthalpy above the lowest of these (kJ/mol) |
| --- | --- |
| CC(=O)[C@@H]1CCC[C@@H]2CCCNCC[C@]2(C(=O)c2nn[nH]n2)N1 | 0.0 |
| CNN(COCN1CCCN1)c1[nH]nc2c(CO)c(C)ccc12 | 131.4 |